## Computed enthalpies of isomers (isolated molecules, 298.15 K, ±0.03 eV)

### C8H9ClO3

| isomer | enthalpy above the lowest of these (eV) |
| --- | --- |
| CC(=O)O[C@H](Cl)Cc1ccco1 | 0.000 |
| O=C(CCCl)[C@H](O)c1ccco1 | 0.592 |

### C14H22O3S

| isomer | enthalpy above the lowest of these (eV) |
| --- | --- |
| CC(C)COc1c(C(C)C)cccc1S(C)(=O)=O | 0.000 |
| C[C@]12C[C@H](CO)C[C@H]3SCC[C@H]3[C@H]1OC[C@H]2C=O | 0.263 |